# Computed conformers (isolated molecules, atoms numbered as in the SMILES, hydrogens last, ±0.4 kJ/mol)

## COC(=O)[C@H](O)C(=O)OC[N+](=O)[O-]

conformer	shape	relative energy (kJ/mol)
1	C1-O2-C3-O4 5°; O2-C3-C5-O6 -174°; C3-C5-O6-H18 -12°; C3-C5-C7-O8 -105°; C5-C7-O9-C10 -170°; hydrogen bond O6-H···O4 2.06 Å	0.00
2	C1-O2-C3-O4 6°; O2-C3-C5-O6 -158°; C3-C5-O6-H18 -32°; C3-C5-C7-O8 95°; C5-C7-O9-C10 168°; hydrogen bond O6-H···O4 2.19 Å	1.79
3	C1-O2-C3-O4 -3°; O2-C3-C5-O6 45°; C3-C5-O6-H18 -83°; C3-C5-C7-O8 109°; C5-C7-O9-C10 166°	5.92

## OCCn1cc(NCc2ccsc2)c([C@H](O)c2nn[nH]n2)n1

conformer	shape	relative energy (kJ/mol)
1	H23-O1-C2-C3 -48°; O1-C2-C3-N4 70°; C2-C3-N4-C5 108°; C5-C6-N7-C8 12°; C6-N7-C8-C9 -70°; hydrogen bond O1-H···N22 2.12 Å; hydrogen bond N7-H···N18 2.19 Å; hydrogen bond O16-H···N22 2.23 Å	0.00
2	H23-O1-C2-C3 47°; O1-C2-C3-N4 -69°; C2-C3-N4-C5 -110°; C5-C6-N7-C8 13°; C6-N7-C8-C9 -75°; hydrogen bond O1-H···N22 2.12 Å; hydrogen bond N7-H···N18 2.20 Å; hydrogen bond O16-H···N22 2.12 Å	0.63
3	H23-O1-C2-C3 -64°; O1-C2-C3-N4 62°; C2-C3-N4-C5 -97°; C5-C6-N7-C8 13°; C6-N7-C8-C9 -71°; hydrogen bond N7-H···N18 2.18 Å; hydrogen bond O16-H···N22 2.09 Å	2.52
4	H23-O1-C2-C3 -66°; O1-C2-C3-N4 63°; C2-C3-N4-C5 -93°; C5-C6-N7-C8 10°; C6-N7-C8-C9 -179°; hydrogen bond N7-H···N18 2.19 Å; hydrogen bond O16-H···N22 2.10 Å	6.71
5	H23-O1-C2-C3 -55°; O1-C2-C3-N4 71°; C2-C3-N4-C5 141°; C5-C6-N7-C8 13°; C6-N7-C8-C9 180°; hydrogen bond O1-H···N22 2.05 Å	8.83

## O=C(O)COC(=O)/C=C/C1CC1

conformer	shape	relative energy (kJ/mol)
1	O1-C2-O3-H13 0°; O1-C2-C4-O5 -5°; C2-C4-O5-C6 -74°; C4-O5-C6-O7 -4°; O5-C6-C8-C9 180°	0.00
2	O1-C2-O3-H13 0°; O1-C2-C4-O5 -6°; C2-C4-O5-C6 -74°; C4-O5-C6-O7 -3°; O5-C6-C8-C9 -179°	0.38
3	O1-C2-O3-H13 -1°; O1-C2-C4-O5 5°; C2-C4-O5-C6 74°; C4-O5-C6-O7 4°; O5-C6-C8-C9 2°	2.44
4	O1-C2-O3-H13 -3°; O1-C2-C4-O5 168°; C2-C4-O5-C6 -70°; C4-O5-C6-O7 -1°; O5-C6-C8-C9 -2°	5.32
5	O1-C2-O3-H13 0°; O1-C2-C4-O5 -161°; C2-C4-O5-C6 -169°; C4-O5-C6-O7 0°; O5-C6-C8-C9 179°	9.26

## O=C(O)[C@H]1CCC[C@H](S)C1

conformer	shape	relative energy (kJ/mol)
1	O1-C2-O3-H11 0°; O1-C2-C4-C5 -124°; C7-C8-S9-H20 -60°; C2 on C4 axial; S9 on C8 equatorial	0.00
2	O1-C2-O3-H11 1°; O1-C2-C4-C5 9°; C7-C8-S9-H20 -179°; C2 on C4 axial; S9 on C8 equatorial	1.17
3	O1-C2-O3-H11 0°; O1-C2-C4-C5 -126°; C7-C8-S9-H20 58°; C2 on C4 axial; S9 on C8 equatorial	1.75
4	O1-C2-O3-H11 1°; O1-C2-C4-C5 -114°; C7-C8-S9-H20 173°; C2 on C4 equatorial; S9 on C8 axial	1.83
5	O1-C2-O3-H11 0°; O1-C2-C4-C5 123°; C7-C8-S9-H20 175°; C2 on C4 equatorial; S9 on C8 axial	6.26

## O=C(O)[C@H]1CCC[C@@H](S)C1

conformer	shape	relative energy (kJ/mol)
1	O1-C2-O3-H11 -1°; O1-C2-C4-C5 -18°; C7-C8-S9-H20 61°; C2 on C4 equatorial; S9 on C8 equatorial	0.00
2	O1-C2-O3-H11 1°; O1-C2-C4-C5 -105°; C7-C8-S9-H20 65°; C2 on C4 equatorial; S9 on C8 equatorial	0.16
3	O1-C2-O3-H11 1°; O1-C2-C4-C5 -107°; C7-C8-S9-H20 -59°; C2 on C4 equatorial; S9 on C8 equatorial	1.58
4	O1-C2-O3-H11 179°; O1-C2-C4-C5 -20°; C7-C8-S9-H20 62°; C2 on C4 equatorial; S9 on C8 equatorial	21.33
5	O1-C2-O3-H11 -179°; O1-C2-C4-C5 -101°; C7-C8-S9-H20 65°; C2 on C4 equatorial; S9 on C8 equatorial	21.78

## O[C@H](c1ncon1)c1cc(OC(F)(F)F)ccc1C(F)F

conformer	shape	relative energy (kJ/mol)
1	H22-O1-C2-C3 31°; O1-C2-C3-N4 -37°; O1-C2-C8-C9 25°; C9-C10-O11-C12 10°; C10-O11-C12-F13 175°; hydrogen bond O1-H···N4 2.23 Å	0.00
2	H22-O1-C2-C3 -20°; O1-C2-C3-N4 180°; O1-C2-C8-C9 31°; C9-C10-O11-C12 -5°; C10-O11-C12-F13 -58°; hydrogen bond O1-H···N7 2.17 Å	0.03
3	H22-O1-C2-C3 -22°; O1-C2-C3-N4 -179°; O1-C2-C8-C9 30°; C9-C10-O11-C12 174°; C10-O11-C12-F13 -58°; hydrogen bond O1-H···N7 2.18 Å	0.21
4	H22-O1-C2-C3 -26°; O1-C2-C3-N4 26°; O1-C2-C8-C9 -138°; C9-C10-O11-C12 -177°; C10-O11-C12-F13 59°; hydrogen bond O1-H···N4 2.17 Å	0.35
5	H22-O1-C2-C3 -26°; O1-C2-C3-N4 26°; O1-C2-C8-C9 -138°; C9-C10-O11-C12 -11°; C10-O11-C12-F13 -55°; hydrogen bond O1-H···N4 2.16 Å	0.89